## Calculated bond lengths and angles of COC(=O)CC(=O)/C=C(/O)OC (gas phase, atoms numbered as in the SMILES, hydrogens last)

bond: length (Å)
- C1-O2: 1.431
- O2-C3: 1.345
- C3=O4: 1.204
- C3-C5: 1.505
- C5-C6: 1.518
- C6=O7: 1.220
- C6-C8: 1.457
- C8=C9: 1.347
- C9-O10: 1.348
- C9-O11: 1.331
- O11-C12: 1.435

angle: value (degrees)
- C1-O2-C3: 114.4
- O2-C3-O4: 123.3
- O2-C3-C5: 110.6
- O4-C3-C5: 126.1
- C3-C5-C6: 113.6
- C5-C6-O7: 119.1
- C5-C6-C8: 120.9
- O7-C6-C8: 120.0
- C6-C8-C9: 127.0
- C8-C9-O10: 124.0
- C8-C9-O11: 123.4
- O10-C9-O11: 112.6
- C9-O11-C12: 116.8